Geometry, computed (isolated molecules, Å, at the energy minimum)

**O=C(C[C@H]1CCS[C@H]1CCO)c1cnc[nH]1, C11H16N2O2S**

32
C11H16N2O2S
H 0.27 -1.05 1.03
C -0.31 1.99 2.74
H -1.83 2.08 1.20
H -2.99 -2.60 1.34
H -2.56 -0.22 1.69
H -0.10 1.91 -1.45
H -1.56 0.98 -1.10
N 2.10 -1.25 -2.63
C 1.49 -0.15 -2.09
C -1.95 -2.26 1.42
H -1.19 -2.72 -0.31
H 4.08 -1.59 -3.35
C -1.86 -0.78 1.08
H -1.63 -2.44 2.45
C -0.44 -0.26 1.28
H -2.16 -0.67 0.04
H -0.46 3.14 0.90
H 0.65 2.47 2.91
C 3.37 -0.90 -2.92
C -0.75 2.16 1.29
O -0.55 -1.23 -1.84
C 0.10 -0.21 -1.67
C 2.46 0.83 -2.09
H 2.37 1.85 -1.74
H -1.03 2.40 3.44
H 1.65 -2.14 -2.76
C -0.48 1.01 -0.98
O -1.11 -3.04 0.59
S -0.12 0.19 3.02
N 3.63 0.35 -2.61
H 0.99 1.15 0.58
C -0.09 1.02 0.51

Rotational constants (GHz): 0.698, 0.315, 0.257

**CCNC(=S)NOC(C)=O, C5H10N2O2S**

20
C5H10N2O2S
H 3.00 -1.95 -2.50
H 3.13 -1.44 -0.82
H -2.76 2.16 -0.23
C -2.78 2.30 0.85
O -2.19 0.68 2.54
H -0.32 -0.11 2.38
S 1.17 -2.17 1.46
H -2.39 3.29 1.06
H -3.79 2.22 1.23
C 2.62 -1.25 -1.76
H 0.59 -1.26 -2.51
N 0.15 0.24 1.55
H 0.91 -2.46 -1.26
H 0.21 0.35 -0.87
C -1.93 1.28 1.53
N 0.56 -0.55 -0.58
C 0.59 -0.80 0.73
H 2.84 -0.24 -2.09
O -0.74 1.14 0.88
C 1.12 -1.45 -1.58

Rotational constants (GHz): 2.009, 0.603, 0.490

**CC(=O)C[C@H](COC(C)=O)OC(C)=O, C9H14O5**

28
C9H14O5
H -1.69 0.17 -3.70
C -1.01 1.02 -3.81
C -2.65 -0.58 2.40
H -0.58 1.03 -4.80
O -0.26 -0.41 2.60
H 1.31 -0.97 -1.20
H 0.57 1.51 1.57
H -0.40 2.54 0.49
C -0.12 1.52 0.73
C 2.07 -0.70 0.75
H 1.48 -2.29 2.01
O 1.25 0.80 -3.03
H -1.59 1.92 -3.64
H 1.41 1.46 -0.73
C 0.08 0.91 -2.79
O -1.35 0.87 1.10
H 3.24 -2.10 1.85
C 2.30 -2.07 1.32
O 2.75 0.25 1.06
H 0.10 -1.19 0.05
C -1.28 -0.05 2.07
C 0.53 0.87 -0.47
C 0.94 -0.57 -0.25
H -2.57 -1.33 3.17
H 2.28 -2.82 0.54
H -3.10 -1.00 1.50
H -3.28 0.24 2.73
O -0.43 0.96 -1.54

Rotational constants (GHz): 0.836, 0.501, 0.361